Proton affinities, computed (gas phase, 298.15 K, ±2 kJ/mol)

**NC(O)(O)CCc1ccccc1**

ion formed	atom	proton affinity (kJ/mol)
[NH3+]C(O)(O)CCc1ccccc1	N	933.6

**C#Cc1ccc2ccc(Br)cc2n1**

ion formed	atom	proton affinity (kJ/mol)
C#Cc1ccc2ccc(Br)cc2[nH+]1	N	942.0

**CC(=O)NC1CC(C(C)(C)C)CCC1=O**

ion formed	atom	proton affinity (kJ/mol)
CC(=[OH+])NC1CC(C(C)(C)C)CCC1=O	O	912.1

**c1nc2c(n1CC13CCCCSC1CNCC3)CCOC2**

ion formed	atom	proton affinity (kJ/mol)
c1[nH+]c2c(n1CC13CCCCSC1CNCC3)CCOC2	N	994.2
c1nc2c(n1CC13CCCCSC1C[NH2+]CC3)CCOC2	N	961.6
c1nc2c(n1CC13CCCC[SH+]C1CNCC3)CCOC2	S	882.4
c1nc2c(n1CC13CCCCSC1CNCC3)CC[OH+]C2	O	834.8